## Reaction enthalpies from bond strengths (calculated, gas phase, 298.15 K, bond dissociation enthalpies in kJ/mol, from a machine-learned potential, ±2 kJ/mol)

Sc1nccc(Cl)n1 + chloromethane (CCl) → methane (C) + Sc1nc(Cl)cc(Cl)n1
Broken: H-C in Sc1nccc(Cl)n1 451, C-Cl in chloromethane (CCl) 350
Formed: H-C in methane (C) 438, C-Cl in Sc1nc(Cl)cc(Cl)n1 387
ΔH = 801 - 825 = -24 kJ/mol